**Effects of one substituent (computed, gas phase, 298.15 K, ±0.02 eV)**

**Bond dissociation enthalpy**

| substituent | molecule | product | bond dissociation enthalpy (eV) |
| --- | --- | --- | --- |
| ethynyl | C#Cc1cccc(C(N)=O)n1 | C#Cc1c[c]cc(C(N)=O)n1 + [H] | 4.883 |
| fluoro | NC(=O)c1cccc(F)n1 | NC(=O)c1c[c]cc(F)n1 + [H] | 4.905 |
| mercapto | NC(=O)c1cccc(S)n1 | NC(=O)c1c[c]cc(S)n1 + [H] | 4.879 |
| acetoxy | CC(=O)Oc1cccc(C(N)=O)n1 | CC(=O)Oc1c[c]cc(C(N)=O)n1 + [H] | 4.894 |
| acetamido | CC(=O)Nc1cccc(C(N)=O)n1 | CC(=O)Nc1c[c]cc(C(N)=O)n1 + [H] | 4.883 |
| benzyl | NC(=O)c1cccc(Cc2ccccc2)n1 | NC(=O)c1c[c]cc(Cc2ccccc2)n1 + [H] | 4.861 |
| nitro | NC(=O)c1cccc([N+](=O)[O-])n1 | NC(=O)c1c[c]cc([N+](=O)[O-])n1 + [H] | 4.918 |
| formyl | NC(=O)c1cccc(C=O)n1 | NC(=O)c1c[c]cc(C=O)n1 + [H] | 4.886 |

| substituent | molecule | product | bond dissociation enthalpy (eV) |
| --- | --- | --- | --- |
| mercapto | CC(C)(C)COC(=O)C(N)S | CC(C)(C)[CH]OC(=O)C(N)S + [H] | 4.306 |
| amino | CC(C)(C)COC(=O)C(N)N | CC(C)(C)[CH]OC(=O)C(N)N + [H] | 4.290 |
| cyano | CC(C)(C)COC(=O)C(N)C#N | CC(C)(C)[CH]OC(=O)C(N)C#N + [H] | 4.316 |
| methoxycarbonyl | COC(=O)C(N)C(=O)OCC(C)(C)C | COC(=O)C(N)C(=O)O[CH]C(C)(C)C + [H] | 4.304 |
| isopropyl | CC(C)C(N)C(=O)OCC(C)(C)C | CC(C)C(N)C(=O)O[CH]C(C)(C)C + [H] | 4.291 |
| acetamido | CC(=O)NC(N)C(=O)OCC(C)(C)C | CC(=O)NC(N)C(=O)O[CH]C(C)(C)C + [H] | 4.327 |
| methylsulfonyl | CC(C)(C)COC(=O)C(N)S(C)(=O)=O | CC(C)(C)[CH]OC(=O)C(N)S(C)(=O)=O + [H] | 4.323 |
| bromo | CC(C)(C)COC(=O)C(N)Br | CC(C)(C)[CH]OC(=O)C(N)Br + [H] | 4.310 |

**Proton affinity**

| substituent | molecule | product | proton affinity (eV) |
| --- | --- | --- | --- |
| fluoro | N#CCNCF | N#CC[NH2+]CF | 8.372 |
| nitro | N#CCNC[N+](=O)[O-] | N#CC[NH2+]C[N+](=O)[O-] | 8.165 |
| trifluoromethyl | N#CCNCC(F)(F)F | N#CC[NH2+]CC(F)(F)F | 8.474 |
| benzyl | N#CCNCCc1ccccc1 | N#CC[NH2+]CCc1ccccc1 | 9.298 |
| hydroxy | N#CCNCO | N#CC[NH2+]CO | 8.800 |
| methoxycarbonyl | COC(=O)CNCC#N | COC(=O)C[NH2+]CC#N | 9.059 |
| hydroxymethyl | N#CCNCCO | N#CC[NH2+]CCO | 9.204 |
| bromo | N#CCNCBr | N#CC[NH2+]CBr | 8.440 |